Calculated vibrations of CC(=O)[C@@H]1[C@H]2[C@H](c3ccc(F)cc3)[C@@H]12, C12H11FO (isolated molecules, harmonic)

Harmonic vibrations (cm^-1): 39, 45, 59, 109, 142, 174, 187, 250, 253, 335, 397, 416, 425, 431, 532, 550, 593, 608, 641, 663, 729, 780, 831, 839, 853, 873, 880, 891, 960, 962, 971, 979, 1024, 1034, 1069, 1081, 1083, 1117, 1134, 1141, 1178, 1203, 1230, 1242, 1267, 1310, 1321, 1328, 1385, 1400, 1427, 1466, 1473, 1483, 1557, 1644, 1662, 1768, 3042, 3088, 3099, 3111, 3167, 3183, 3185, 3216, 3216, 3254, 3265
Zero-point energy: 516 kJ/mol
Entropy at 298.15 K (vibrations below 60 cm^-1 counted as 60): 466.4 J/(mol K)
Rotational constants (GHz): 2.761, 0.264, 0.245